**Conformers (computed, gas phase, atoms numbered as in the SMILES, hydrogens last, from a machine-learned potential, ±0.004 eV)**

C=C[C@H](CN)N/C=C/CCl:

conformer	shape	energy above the lowest (eV)
1	C1-C2-C3-C4 -110°; C2-C3-C4-N5 -66°; C3-C4-N5-H17 79°; C2-C3-N6-C7 -65°; C3-N6-C7-C8 -14°	0.000
2	C1-C2-C3-C4 -116°; C2-C3-C4-N5 -177°; C3-C4-N5-H17 -75°; C2-C3-N6-C7 -66°; C3-N6-C7-C8 -150°	0.005
3	C1-C2-C3-C4 -101°; C2-C3-C4-N5 -174°; C3-C4-N5-H17 168°; C2-C3-N6-C7 -77°; C3-N6-C7-C8 15°; hydrogen bond N6-H···N5 2.23 Å	0.056
4	C1-C2-C3-C4 -118°; C2-C3-C4-N5 175°; C3-C4-N5-H17 -70°; C2-C3-N6-C7 -70°; C3-N6-C7-C8 -15°	0.067
5	C1-C2-C3-C4 -5°; C2-C3-C4-N5 175°; C3-C4-N5-H17 -70°; C2-C3-N6-C7 -73°; C3-N6-C7-C8 -16°	0.092

C=CC(=N)C[C@H]1CO1:

conformer	shape	energy above the lowest (eV)
1	C1-C2-C3-N4 176°; C2-C3-C5-C6 79°; C3-C5-C6-C7 -160°	0.000
2	C1-C2-C3-N4 177°; C2-C3-C5-C6 -168°; C3-C5-C6-C7 -144°	0.016
3	C1-C2-C3-N4 178°; C2-C3-C5-C6 77°; C3-C5-C6-C7 -163°	0.037
4	C1-C2-C3-N4 -172°; C2-C3-C5-C6 -89°; C3-C5-C6-C7 -34°	0.042
5	C1-C2-C3-N4 176°; C2-C3-C5-C6 -90°; C3-C5-C6-C7 97°	0.060

C[C@H](c1ccccc1)c1ncc2c(c1OCCS(N)(=O)=O)CC2:

conformer	shape	energy above the lowest (eV)
1	C1-C2-C3-C4 -63°; C1-C2-C9-N10 24°; C13-C14-O15-C16 13°; C14-O15-C16-C17 110°; O15-C16-C17-S18 -82°	0.000
2	C1-C2-C3-C4 -6°; C1-C2-C9-N10 -112°; C13-C14-O15-C16 -35°; C14-O15-C16-C17 -67°; O15-C16-C17-S18 174°	0.159
3	C1-C2-C3-C4 -105°; C1-C2-C9-N10 18°; C13-C14-O15-C16 -74°; C14-O15-C16-C17 175°; O15-C16-C17-S18 57°	0.171
4	C1-C2-C3-C4 107°; C1-C2-C9-N10 13°; C13-C14-O15-C16 29°; C14-O15-C16-C17 172°; O15-C16-C17-S18 65°	0.173

CN(C(C)(C)C)S(=O)(=O)c1sc(C(=O)O)nc1C(F)F:

conformer	shape	energy above the lowest (eV)
1	C1-N2-C3-C4 -40°; C1-N2-S7-O8 4°; N2-S7-C10-S11 -46°; S11-C12-C13-O14 1°; C12-C13-O15-H33 0°; hydrogen bond O15-H···N16 2.14 Å	0.000
2	C1-N2-C3-C4 51°; C1-N2-S7-O8 170°; N2-S7-C10-S11 -94°; S11-C12-C13-O14 2°; C12-C13-O15-H33 0°; hydrogen bond O15-H···N16 2.14 Å	0.027
3	C1-N2-C3-C4 39°; C1-N2-S7-O8 131°; N2-S7-C10-S11 -136°; S11-C12-C13-O14 1°; C12-C13-O15-H33 -180°	0.035
4	C1-N2-C3-C4 -43°; C1-N2-S7-O8 -127°; N2-S7-C10-S11 141°; S11-C12-C13-O14 -1°; C12-C13-O15-H33 0°; hydrogen bond O15-H···N16 2.13 Å	0.083
5	C1-N2-C3-C4 86°; C1-N2-S7-O8 -176°; N2-S7-C10-S11 -133°; S11-C12-C13-O14 0°; C12-C13-O15-H33 0°; hydrogen bond O15-H···N16 2.14 Å	0.110

O=C(OC1CCC1)c1cccc2c1ncc1ncccc12:

conformer	shape	energy above the lowest (eV)
1	O1-C2-O3-C4 -7°; C2-O3-C4-C5 -72°; O1-C2-C8-C9 -62°	0.000
2	O1-C2-O3-C4 6°; C2-O3-C4-C5 174°; O1-C2-C8-C9 55°	0.001
3	O1-C2-O3-C4 -4°; C2-O3-C4-C5 -178°; O1-C2-C8-C9 -55°	0.015

OC/C=C/C=N\c1ccccc1:

conformer	shape	energy above the lowest (eV)
1	H13-O1-C2-C3 64°; O1-C2-C3-C4 3°; C3-C4-C5-N6 179°; C5-N6-C7-C8 -94°	0.000
2	H13-O1-C2-C3 60°; O1-C2-C3-C4 -123°; C3-C4-C5-N6 180°; C5-N6-C7-C8 -92°	0.005
3	H13-O1-C2-C3 -172°; O1-C2-C3-C4 -130°; C3-C4-C5-N6 180°; C5-N6-C7-C8 -95°	0.044
4	H13-O1-C2-C3 -178°; O1-C2-C3-C4 0°; C3-C4-C5-N6 -24°; C5-N6-C7-C8 -74°	0.157